# Computed reaction enthalpies from bond strengths (gas phase, 298.15 K, bond dissociation enthalpies in kJ/mol, from a machine-learned potential, ±2 kJ/mol)

CC(=O)CC1CCCC1=O + Br -> O=C1CCCC1Br + CC(C)=O: ΔH 30.4 kJ/mol
  broken: C-C in CC(=O)CC1CCCC1=O 324.1, Br-H in Br 364.7
  formed: C-Br in O=C1CCCC1Br 255.2, C-H in CC(C)=O 403.2

FC(F)(F)CCc1cccc(C(F)(F)F)c1 + F -> Fc1cccc(C(F)(F)F)c1 + CCC(F)(F)F: ΔH 45.9 kJ/mol
  broken: C-C in FC(F)(F)CCc1cccc(C(F)(F)F)c1 434.4, F-H in F 570.3
  formed: C-F in Fc1cccc(C(F)(F)F)c1 528.5, C-H in CCC(F)(F)F 430.3